Geometry and vibrations (computed, isolated molecules, Å, at the energy minimum):

CP(C)N1[C@H](NO)C[C@@H]2CCCC[C@]21C=O, C11H21N2O2P:

Harmonic vibrations (cm^-1): 36, 40, 67, 106, 122, 148, 153, 173, 196, 206, 217, 228, 248, 262, 293, 298, 311, 334, 359, 376, 381, 414, 440, 474, 515, 541, 606, 650, 688, 712, 734, 816, 828, 836, 854, 866, 883, 894, 919, 931, 955, 959, 966, 970, 994, 1041, 1068, 1081, 1085, 1106, 1118, 1143, 1157, 1183, 1196, 1218, 1242, 1263, 1286, 1299, 1307, 1320, 1324, 1339, 1345, 1354, 1364, 1366, 1376, 1386, 1399, 1415, 1423, 1458, 1470, 1476, 1485, 1487, 1490, 1494, 1498, 1502, 1510, 1769, 2875, 2986, 3015, 3022, 3027, 3028, 3038, 3048, 3050, 3076, 3080, 3082, 3088, 3101, 3112, 3116, 3128, 3132, 3136, 3439, 3840
Zero-point energy: 8.695 eV
Entropy at 298.15 K (vibrations below 60 cm^-1 counted as 60): 547.9 J/(mol K)
Rotational constants (GHz): 0.678, 0.405, 0.326

37
CP(C)N1[C@H](NO)C[C@@H]2CCCC[C@]21C=O
H 1.994 -3.054 0.546
H -1.358 -1.218 1.745
C -2.073 -0.052 -0.564
H 1.004 -4.347 -0.182
C 1.589 -2.183 -2.166
H -4.020 0.873 -0.601
H -3.289 0.823 0.987
H -3.302 3.132 0.160
C 1.633 0.111 -0.051
H 1.822 2.290 -0.087
H -0.238 1.672 -1.200
H -2.479 2.650 -1.313
H -1.904 0.041 -1.640
H 2.557 -1.977 -1.709
H 1.253 1.630 1.448
C 1.191 1.528 0.365
H -2.455 -1.059 -0.388
H 1.983 -0.562 1.812
H 2.207 0.141 -0.979
H 4.354 -0.278 1.005
N 0.396 -0.648 -0.240
C 0.986 -3.353 0.268
C -1.203 2.650 0.417
O 3.604 0.301 1.154
C -0.757 0.175 0.158
P 0.228 -2.195 -0.940
C -0.947 -0.193 1.628
H 1.627 -3.169 -2.629
H 1.387 -1.449 -2.946
C -0.253 1.588 -0.105
O -0.627 0.454 2.596
N 2.484 -0.576 0.925
H 0.362 -3.401 1.161
C -2.568 2.433 -0.244
H -1.285 2.578 1.502
C -3.075 1.000 -0.072
H -0.825 3.646 0.181

CP(C)N1[C@H](NO)C[C@@H]2CCCC[C@@]21C=O, C11H21N2O2P:

Harmonic vibrations (cm^-1): 54, 61, 89, 102, 116, 137, 178, 182, 213, 222, 236, 248, 261, 276, 279, 300, 316, 345, 354, 369, 405, 422, 480, 486, 537, 561, 610, 683, 697, 714, 742, 792, 814, 828, 856, 863, 868, 894, 904, 932, 944, 966, 980, 984, 1002, 1027, 1048, 1062, 1072, 1095, 1106, 1149, 1151, 1177, 1191, 1235, 1240, 1265, 1293, 1296, 1301, 1316, 1318, 1332, 1355, 1370, 1375, 1376, 1380, 1393, 1402, 1403, 1409, 1460, 1473, 1479, 1486, 1490, 1493, 1496, 1500, 1504, 1512, 1779, 2901, 2987, 2998, 3021, 3026, 3028, 3030, 3035, 3047, 3066, 3069, 3080, 3082, 3101, 3110, 3119, 3121, 3123, 3127, 3478, 3812
Zero-point energy: 8.708 eV
Entropy at 298.15 K (vibrations below 60 cm^-1 counted as 60): 540.0 J/(mol K)
Rotational constants (GHz): 0.707, 0.422, 0.346

37
CP(C)N1[C@H](NO)C[C@@H]2CCCC[C@@]21C=O
H -0.680 3.362 1.030
H 1.247 2.024 0.648
H 1.662 -2.353 1.777
O -0.857 2.466 -2.062
C 1.325 -0.703 0.670
H -0.527 -2.931 0.568
H -0.961 -2.571 -1.769
C 0.102 -2.666 -1.996
C -0.217 0.847 -0.376
H -2.027 1.000 2.411
C -2.578 1.480 0.386
H 1.080 2.004 -1.731
C 0.336 1.479 0.921
O -0.217 -2.386 1.296
P 0.844 -0.984 -2.111
C 0.008 1.846 -1.498
H 3.237 -0.583 -2.109
H -2.678 2.616 2.223
H 0.601 -3.289 -1.254
H 2.807 -2.021 -3.037
H 2.415 -0.603 0.599
N 1.145 -2.131 0.931
C 0.755 0.251 1.722
H -2.634 2.361 -0.255
C 2.607 -1.471 -2.117
H 1.487 0.488 2.494
H 2.858 -2.109 -1.269
H 0.187 -3.140 -2.975
H -0.109 -0.217 2.191
H -2.046 0.172 -1.260
H -0.214 2.710 2.590
H -3.590 1.084 0.481
C -0.624 2.439 1.614
C -2.033 1.873 1.753
N 0.689 -0.289 -0.570
H -1.711 -0.485 0.342
C -1.685 0.426 -0.261

CS(=O)(=O)[C@H](Cc1ccc([N+](=O)[O-])cc1)C(=O)O, C10H11NO6S:

Harmonic vibrations (cm^-1): 25, 36, 40, 57, 64, 67, 123, 130, 171, 186, 200, 246, 276, 287, 303, 364, 366, 400, 418, 433, 468, 520, 529, 535, 601, 640, 646, 650, 690, 712, 755, 768, 812, 836, 855, 871, 873, 919, 972, 979, 988, 1000, 1013, 1036, 1080, 1121, 1134, 1145, 1175, 1199, 1217, 1235, 1250, 1302, 1336, 1346, 1356, 1362, 1384, 1386, 1428, 1452, 1457, 1468, 1497, 1536, 1588, 1651, 1656, 1801, 3065, 3066, 3089, 3125, 3170, 3183, 3186, 3192, 3235, 3236, 3758
Zero-point energy: 5.810 eV
Entropy at 298.15 K (vibrations below 60 cm^-1 counted as 60): 561.7 J/(mol K)
Rotational constants (GHz): 0.981, 0.170, 0.161

29
CS(=O)(=O)[C@H](Cc1ccc([N+](=O)[O-])cc1)C(=O)O
O 0.808 -3.771 -3.929
O -0.283 -4.991 -2.510
N 0.292 -3.965 -2.839
H -0.551 -2.181 1.311
C 0.512 -0.844 0.008
H -2.035 2.217 -1.768
O -0.832 1.491 3.496
H 0.634 -0.113 2.021
S -0.878 2.276 2.298
H 1.402 0.925 0.808
C 0.581 3.264 2.224
H -0.677 -4.015 -0.370
H 0.662 3.713 1.238
O -2.035 1.691 -0.956
C 0.547 0.280 1.008
O -2.004 3.112 2.016
O 0.049 2.517 -0.850
C -0.735 1.112 0.930
H 1.446 2.653 2.461
C 1.005 -1.703 -2.199
H 1.561 0.248 -1.513
C -0.120 -2.047 0.327
C -0.197 -3.077 -0.599
C -0.844 1.858 -0.380
C 0.369 -2.882 -1.850
H -1.619 0.488 1.072
C 1.072 -0.683 -1.260
H 0.436 4.026 2.987
H 1.434 -1.599 -3.183